# Geometry, calculated (isolated molecules, Å, at the energy minimum)

## C#CCCC(=O)/N=C\CC#N, C8H8N2O

19
C#CCCC(=O)/N=C\CC#N C8H8N2O
H 1.3124 -2.2081 -0.8450
O 1.9665 -0.9144 1.2352
C -2.0514 -0.7331 -0.8072
N -2.9244 1.6882 1.8097
C 1.5652 -0.4079 0.2139
C 0.3941 1.4968 0.8541
C -0.9821 -0.7027 -1.3633
H 2.4059 -1.0545 -1.6031
N 1.2837 0.9704 0.1208
C 1.4469 -1.1573 -1.0913
C -1.8424 1.2835 1.8416
C 0.3308 -0.6498 -2.0057
H 0.5377 0.3779 -2.3032
H -0.0523 0.9483 2.8572
C -0.4716 0.7775 1.8635
H -3.0014 -0.7379 -0.3305
H -0.4769 -0.2955 1.6905
H 0.3128 -1.2522 -2.9135
H 0.2465 2.5708 0.7764

Rotational constants (GHz): 1.563, 0.893, 0.659

## C[C@@]1(C(F)F)OCC[C@H]2CCC[C@@H]21, C10H16F2O

29
C[C@@]1(C(F)F)OCC[C@H]2CCC[C@@H]21 C10H16F2O
C 1.3027 0.7857 1.8502
C 1.2645 0.0825 -0.4926
C -2.3471 0.1801 0.6651
H -0.8220 -1.8111 -1.0932
H -0.4837 1.1930 -0.7615
C -0.8573 0.0305 0.9577
C -2.5464 -0.5372 -0.6948
H 2.8867 0.6099 -1.8158
C 1.8632 -1.3153 -0.3467
H -0.5493 0.9014 2.9253
H -2.9761 -0.2313 1.4530
H -0.4222 2.0391 1.5789
H -3.0792 -1.4783 -0.5727
C -1.1272 -0.7801 -1.2657
H 1.4010 0.1211 -2.6493
H -3.1384 0.0771 -1.3713
H 2.9421 -1.2527 -0.2054
F 1.3459 -2.0051 0.7078
F 1.6180 -2.0693 -1.4525
H -1.0702 -0.5953 -2.3372
H 1.5034 1.7058 -1.8539
C 1.7986 0.6611 -1.7933
H 1.5391 -0.1976 2.2644
C -0.2587 0.1669 -0.4406
H 1.8402 1.5370 2.4245
C -0.1988 1.0171 1.8975
O 1.8322 0.9076 0.5283
H -2.5897 1.2411 0.5735
H -0.6712 -0.9837 1.3202

Rotational constants (GHz): 1.037, 0.781, 0.618

## C=C(C)C(=O)OC, C5H8O2

15
C=C(C)C(=O)OC C5H8O2
H 2.2457 0.4919 1.9680
C 0.1271 -0.0176 0.5205
O 1.4136 -0.2551 0.2187
H 3.2561 -0.5817 0.9595
C 2.2636 -0.4077 1.3586
H 1.9386 -1.2510 1.9624
C -0.7492 0.1340 -0.6726
O -0.2795 0.0643 1.6550
H -2.6103 -0.4122 0.2298
C -0.2520 0.0395 -1.9087
H -2.3016 1.3078 0.2143
H -2.7610 0.4891 -1.2901
H -0.8967 0.1518 -2.7691
C -2.1912 0.3949 -0.3690
H 0.7967 -0.1483 -2.0774

Rotational constants (GHz): 5.142, 1.980, 1.455

## C(=CCc1ccccc1)=CC1CC1, C13H14

27
C(=CCc1ccccc1)=CC1CC1 C13H14
H 2.8365 -0.1963 3.0756
H 3.7111 -2.5049 3.1064
H -4.3515 0.3967 -2.5009
H 1.6473 1.5287 2.0423
C 1.9419 -2.6321 0.2223
H 1.6900 -3.3108 -0.5805
H -2.0453 -0.0337 -1.6581
C 1.4478 -1.3346 0.2114
H -4.3108 2.0628 -1.7673
C -0.2845 0.9874 1.3086
C 1.7663 -0.4416 1.2361
C -1.0723 1.4288 0.3612
H -0.7226 0.5855 2.2166
C -2.3680 0.9968 -1.6930
C 2.5829 -0.8794 2.2750
C 1.2203 0.9659 1.2102
H -2.3506 0.9831 -3.9179
H 1.5210 1.4655 0.2889
H 0.8047 -1.0054 -0.5951
C -2.5672 1.6004 -3.0599
C 3.0780 -2.1811 2.2921
H 3.1442 -4.0699 1.2745
H -2.1501 2.8976 -0.6176
C 2.7599 -3.0599 1.2650
H -2.3208 2.6454 -3.1748
C -3.7579 1.2519 -2.2175
C -1.8506 1.8533 -0.6036

Rotational constants (GHz): 1.914, 0.312, 0.279

## CN(C)c1cc(CC(=O)O)[nH]n1, C7H11N3O2

23
CN(C)c1cc(CC(=O)O)[nH]n1 C7H11N3O2
H -2.0367 2.8358 -0.4707
C 0.5527 -0.6677 0.8893
N -1.1285 0.7951 0.5748
H -1.7050 3.3314 -2.1409
H 0.6188 -4.4494 3.0446
C 0.5390 -2.7134 2.3697
H 1.9587 -2.2638 0.8521
N -0.3940 1.9251 -1.3708
C 1.3511 -1.7262 1.5754
H -2.4670 1.7591 -1.8027
H 2.0462 -1.2760 2.2907
C -1.7280 2.4898 -1.4519
H -0.3269 0.7538 -3.1447
H 0.0941 2.4704 -3.3097
H 1.2331 1.3616 -2.5567
C 0.1777 1.6008 -2.6615
O 1.1729 -3.8927 2.4824
N -0.6064 -0.1742 1.3624
O -0.5247 -2.4965 2.8922
H -1.1403 -0.5543 2.1231
C 0.8417 0.0341 -0.2610
H 1.7079 -0.0877 -0.8853
C -0.2365 0.9448 -0.4007

Rotational constants (GHz): 2.921, 0.419, 0.379

## FC(F)(F)[C@@H]1CCCc2ncoc21, C8H8F3NO

21
FC(F)(F)[C@@H]1CCCc2ncoc21 C8H8F3NO
O 1.2995 0.9190 -1.7535
H 1.5050 -0.2832 2.3410
C -1.7343 1.1503 -0.8271
H -0.7820 -1.5011 2.3130
H -0.8056 0.2079 1.9267
C 1.0607 -0.7580 1.4669
C 0.6003 0.2738 -0.7690
C 2.5597 0.9662 -1.2625
H -1.0449 -0.5257 -1.8514
H -0.8037 -2.0626 -0.1102
F -1.6136 1.8362 0.3142
F -3.0220 0.7987 -0.9418
C -1.1474 -1.0873 0.2384
H 1.4511 -1.7778 1.4273
C -0.4674 -0.7656 1.5734
C -0.8361 -0.0725 -0.8802
H -2.2259 -1.1571 0.3707
C 1.4505 -0.0293 0.2318
F -1.4645 1.9936 -1.8272
N 2.7235 0.4256 -0.1028
H 3.2975 1.4491 -1.8776

Rotational constants (GHz): 1.290, 0.732, 0.541